Isomers of C8H12F3NO2, computed (gas phase, 298.15 K, ±1 kJ/mol)

isomer                             relative enthalpy (kJ/mol)
CC(=O)[C@@H]1CCOC[C@@H]1NC(F)(F)F  0
CC(=O)[C@@H]1CCOC[C@H]1NC(F)(F)F   3